Reaction energies, computed (gas phase, 298.15 K, from a machine-learned potential, ±3 kJ/mol):

reaction: type; heat of reaction (kJ/mol); ΔG (kJ/mol)
- OB(O)PC(Cl)CF + hydrogen chloride, Cl → OB(O)PCCF + chlorine, ClCl: reverse of the chlorination of a saturated carbon; 115; 111
- OB(O)PCC(F)Cl + hydrogen chloride, Cl → OB(O)PCCF + chlorine, ClCl: reverse of the chlorination of a saturated carbon; 128; 125
- CCF + CPB(O)O → OB(O)PCCF + methane, C: reverse of the exchange of groups with methane; -10; -1
- CCPB(O)O + fluoromethane, CF → OB(O)PCCF + methane, C: reverse of the exchange of groups with methane; -30; -24
- CN=Cc1cocc1C + water, O → Cc1cocc1C=O + methylamine, CN: reverse of the imine formation with methylamine; 21; 16
- Cc1cocc1C(=O)O + water, O → Cc1cocc1C=O + hydrogen peroxide, OO: reverse of the oxidation of the C(=O)-H group with hydrogen peroxide; 366; 361
- Cc1c(C=O)coc1[N+](=O)[O-] + water, O → Cc1cocc1C=O + nitric acid, O[N+](=O)[O-]: reverse of the nitration of the aromatic ring with nitric acid; 99; 96
- Cc1cocc1CO → Cc1cocc1C=O + hydrogen, [H][H]: reverse of the hydrogenation of the C=O bond; 59; 24
- formaldehyde, C=O + Cc1cocc1C → Cc1cocc1C=O + methane, C: reverse of the exchange of groups with methane; -53; -48
- Cc1cocc1C(O)O → Cc1cocc1C=O + water, O: reverse of the hydration of the carbonyl group; 14; -33
- Cc1cocc1C=NO + water, O → Cc1cocc1C=O + hydroxylamine, NO: reverse of the oxime formation; 53; 46
- O=Cc1cocc1CCl + hydrogen chloride, Cl → Cc1cocc1C=O + chlorine, ClCl: reverse of the chlorination of a saturated carbon; 112; 110
- CC(C)CC=NCC(C)C → CC(C)CC=NCC1CC1 + hydrogen, [H][H]: reverse of the opening of the three-membered ring with hydrogen; 160; 127
- CCCCN=CCC(C)C → CC(C)CC=NCC1CC1 + hydrogen, [H][H]: reverse of the opening of the three-membered ring with hydrogen; 150; 118
- CC(C)CCNCC1CC1 → CC(C)CC=NCC1CC1 + hydrogen, [H][H]: reverse of the hydrogenation of the C=N bond; 76; 39
- C=NCC1CC1 + CCC(C)C → CC(C)CC=NCC1CC1 + methane, C: reverse of the exchange of groups with methane; -38; -29
- CC(C)CC=NCC1(Cl)CC1 + hydrogen chloride, Cl → CC(C)CC=NCC1CC1 + chlorine, ClCl: reverse of the chlorination of a saturated carbon; 127; 123
- isobutane, CC(C)C + CC=NCC1CC1 → CC(C)CC=NCC1CC1 + methane, C: reverse of the exchange of groups with methane; -11; -4
- CC(C)(Cl)CC=NCC1CC1 + hydrogen chloride, Cl → CC(C)CC=NCC1CC1 + chlorine, ClCl: reverse of the chlorination of a saturated carbon; 139; 135
- CC(=O)OOC(C)=O + toluene, Cc1ccccc1 → CC(=O)OOC(=O)Cc1ccccc1 + methane, C: reverse of the exchange of groups with methane; -5; 9
- CC(=O)OOC(=O)Cc1ccccc1Cl + hydrogen chloride, Cl → CC(=O)OOC(=O)Cc1ccccc1 + chlorine, ClCl: reverse of the chlorination of the aromatic ring; 123; 119
- CC(=O)OOC=O + ethylbenzene, CCc1ccccc1 → CC(=O)OOC(=O)Cc1ccccc1 + methane, C: reverse of the exchange of groups with methane; -40; -28
- CC(=O)OOC(=O)Cc1cccc([N+](=O)[O-])c1 + water, O → CC(=O)OOC(=O)Cc1ccccc1 + nitric acid, O[N+](=O)[O-]: reverse of the nitration of the aromatic ring with nitric acid; 127; 120
- CC(=O)OOC(=O)C(Cl)c1ccccc1 + hydrogen chloride, Cl → CC(=O)OOC(=O)Cc1ccccc1 + chlorine, ClCl: reverse of the chlorination of a saturated carbon; 101; 98
- O=C(CCl)OOC(=O)Cc1ccccc1 + hydrogen chloride, Cl → CC(=O)OOC(=O)Cc1ccccc1 + chlorine, ClCl: reverse of the chlorination of a saturated carbon; 89; 84
- acetic acid, CC(=O)O + carboxymethylbenzene, O=C(O)Cc1ccccc1 → CC(=O)OOC(=O)Cc1ccccc1 + hydrogen, [H][H]: reverse of the reduction of the peroxide with hydrogen; 332; 350
- CC(=O)OOC(=O)Cc1ccccc1[N+](=O)[O-] + water, O → CC(=O)OOC(=O)Cc1ccccc1 + nitric acid, O[N+](=O)[O-]: reverse of the nitration of the aromatic ring with nitric acid; 120; 112